Distorted molecules: calculated positions (Å) and forces (eV/Å, ±0.009); atoms in the order of the SMILES, hydrogens last

**C=C(C)[C@@H](O)/C=C\Cc1ccccc1**

Energy above the relaxed shape: 2.376 eV

atom x y z Fx Fy Fz
C1 2.554 0.457 1.233 2.935 -3.321 -0.448
C2 1.593 1.295 1.257 -3.365 4.432 0.786
C3 1.573 2.640 0.424 -1.520 -3.943 1.186
C4 0.444 1.159 2.294 0.275 0.707 -2.257
O5 0.443 2.156 3.275 2.820 -0.320 1.195
C6 -0.858 1.307 1.648 -1.434 0.074 -0.876
C7 -1.536 0.394 0.971 -0.217 -3.119 -0.772
C8 -1.052 -1.148 0.693 -1.023 2.861 1.460
C9 -1.012 -1.402 -0.778 2.567 2.238 0.293
C10 -0.002 -0.647 -1.625 -5.618 -5.425 1.042
C11 0.092 -0.953 -2.923 -3.989 -2.747 -0.209
C12 -0.869 -1.874 -3.531 -0.160 -1.216 0.633
C13 -1.801 -2.591 -2.643 1.218 0.825 -3.296
C14 -1.850 -2.318 -1.277 0.434 0.092 -2.785
H15 2.548 -0.502 1.803 0.031 0.980 -0.356
H16 3.377 0.600 0.528 -0.099 -0.192 0.279
H17 0.780 2.561 -0.293 -0.543 0.234 -0.293
H18 1.444 3.430 1.075 -0.356 1.751 1.196
H19 2.460 2.673 -0.068 2.598 0.460 -1.472
H20 0.553 0.207 2.714 0.079 -1.578 0.861
H21 1.342 1.967 3.671 -1.523 1.030 -0.007
H22 -1.319 2.278 1.710 0.054 0.333 0.277
H23 -2.573 0.521 0.597 0.922 0.425 0.181
H24 -1.835 -1.727 1.254 0.937 0.041 -0.793
H25 -0.066 -1.272 1.156 -0.256 -0.169 -0.051
H26 0.548 -0.035 -1.112 3.332 3.552 2.438
H27 0.775 -0.489 -3.478 2.604 1.703 -2.458
H28 -0.790 -2.102 -4.680 -0.330 0.410 2.545
H29 -2.506 -3.342 -3.068 0.697 0.763 0.205
H30 -2.618 -2.776 -0.759 -1.071 -0.880 1.496

**C=CCC[C@@H](C)CO**

Energy above the relaxed shape: 0.149 eV

atom x y z Fx Fy Fz
C1 -2.781 -0.276 -1.037 -0.022 0.017 -0.012
C2 -1.824 -1.104 -0.622 0.031 -0.034 -0.010
C3 -1.180 -1.056 0.728 -0.040 0.054 0.046
C4 0.335 -0.854 0.651 -1.403 2.684 1.716
C5 0.764 0.442 -0.031 -0.016 0.062 0.055
C6 0.287 1.675 0.725 0.002 0.031 -0.028
C7 2.278 0.492 -0.180 -0.024 0.019 -0.001
O8 2.808 -0.581 -0.943 -0.003 -0.029 0.005
H9 -3.167 0.503 -0.392 0.004 -0.006 0.000
H10 -3.209 -0.358 -2.026 0.001 -0.001 0.003
H11 -1.460 -1.871 -1.300 -0.007 0.016 0.007
H12 -1.372 -1.998 1.248 0.001 -0.002 0.000
H13 -1.645 -0.269 1.324 -0.014 -0.007 0.000
H14 0.748 -1.628 0.162 1.511 -2.851 -1.811
H15 0.748 -0.868 1.664 -0.029 0.054 0.025
H16 0.331 0.466 -1.037 -0.002 0.002 -0.011
H17 -0.800 1.739 0.738 0.009 -0.002 0.005
H18 0.635 1.651 1.760 0.005 -0.002 -0.001
H19 0.665 2.589 0.265 -0.011 -0.005 0.008
H20 2.749 0.416 0.802 0.003 -0.003 0.001
H21 2.573 1.452 -0.614 0.007 0.003 0.009
H22 2.486 -0.490 -1.841 -0.003 0.000 -0.005

**c1coc(C2CC2)c1**

Energy above the relaxed shape: 0.134 eV

atom x y z Fx Fy Fz
C1 -1.482 1.893 0.823 0.581 0.680 0.090
C2 -2.364 0.948 0.483 0.105 -0.701 -0.221
O3 -1.705 -0.218 0.182 -1.315 0.021 -0.034
C4 -0.402 0.015 0.348 1.371 -0.830 -0.391
C5 0.512 -1.129 0.057 -1.149 1.523 -0.254
C6 1.905 -0.834 -0.280 1.877 -0.539 0.550
C7 1.024 -1.303 -1.374 -0.422 -0.993 0.687
C8 -0.188 1.295 0.724 0.467 0.181 0.354
H9 -1.691 2.909 1.085 -0.146 0.178 0.094
H10 -3.421 0.935 0.394 -0.470 -0.095 -0.041
H11 0.302 -1.976 0.651 -0.078 -0.934 0.275
H12 2.252 0.184 -0.280 -0.058 0.182 -0.046
H13 2.648 -1.547 0.115 -0.413 0.497 -0.354
H14 0.662 -0.582 -2.061 -0.178 0.398 -0.568
H15 1.113 -2.330 -1.720 0.067 0.374 -0.034
H16 0.778 1.713 0.971 -0.241 0.061 -0.105

**CC(C)C=C=CCC1CC1**

Energy above the relaxed shape: 1.380 eV

atom x y z Fx Fy Fz
C1 -0.543 1.979 0.402 0.316 3.101 -0.254
C2 0.873 2.282 0.958 -0.997 -3.202 -4.077
C3 1.426 3.508 0.359 4.103 0.558 1.107
C4 1.719 1.077 0.543 3.295 -0.058 1.604
C5 1.458 -0.014 -0.132 -1.083 0.333 -1.436
C6 1.051 -0.957 -0.972 -0.392 -0.796 2.629
C7 0.401 -2.270 -0.396 4.387 1.266 -1.395
C8 -0.879 -2.482 -0.918 -4.934 -0.750 -1.414
C9 -2.077 -1.842 -0.208 -0.847 2.726 -0.793
C10 -1.911 -3.261 -0.074 -0.245 -2.056 -1.231
H11 -1.100 2.891 0.760 -0.194 -0.992 -0.741
H12 -0.976 1.118 0.821 -0.474 -1.093 0.429
H13 -0.552 1.930 -0.729 0.049 0.066 1.359
H14 0.866 2.347 1.979 -0.137 0.123 2.626
H15 2.538 3.641 0.837 -2.370 -0.155 -1.274
H16 0.901 4.361 0.699 -0.692 1.012 0.005
H17 1.560 3.482 -0.720 -0.259 -0.019 0.069
H18 2.821 1.097 0.937 -1.871 0.120 -0.595
H19 1.166 -0.918 -2.025 0.182 0.292 -0.768
H20 1.100 -3.073 -0.692 -0.278 0.025 0.307
H21 0.394 -2.194 0.648 0.040 0.046 1.596
H22 -1.017 -2.558 -2.023 0.268 -0.058 1.048
H23 -2.933 -1.468 -0.827 1.030 -0.403 0.559
H24 -1.861 -1.159 0.630 -0.040 -0.586 -0.393
H25 -2.621 -3.956 -0.578 0.657 0.782 0.292
H26 -1.595 -3.649 0.858 0.490 -0.281 0.741

**S[C@@H]1C[C@@H]1c1ccco1**

Energy above the relaxed shape: 4.809 eV

atom x y z Fx Fy Fz
S1 1.959 0.176 -1.626 1.016 -9.516 -2.435
C2 2.120 -0.440 0.024 -0.865 2.080 -2.683
C3 1.429 -1.570 0.524 -2.804 -9.434 -5.558
C4 0.887 -0.385 0.782 -4.523 7.116 4.973
C5 -0.422 0.289 0.422 -3.301 -8.608 -2.763
C6 -1.681 -0.365 -0.136 5.203 -3.190 2.275
C7 -2.460 0.707 -0.530 -6.975 -8.678 -2.543
C8 -1.959 1.781 -0.239 6.395 8.615 3.322
O9 -0.628 1.500 0.442 -1.282 6.004 -1.162
H10 1.875 1.309 -1.493 -0.671 8.539 1.798
H11 2.970 -0.234 0.494 3.378 1.137 1.734
H12 0.743 -2.205 -0.300 2.161 1.382 1.908
H13 1.791 -2.230 1.258 0.638 -0.355 0.757
H14 0.968 -0.172 1.833 0.652 0.675 0.550
H15 -1.845 -1.555 -0.127 0.172 3.264 -0.325
H16 -3.493 0.403 -0.893 1.467 1.276 0.126
H17 -1.976 2.850 -0.373 -0.663 -0.306 0.027

**COCC(O)(O)c1ccc(N)cc1**

Energy above the relaxed shape: 0.535 eV

atom x y z Fx Fy Fz
C1 3.835 1.180 -0.926 0.620 1.637 1.206
O2 3.246 0.678 0.262 -1.477 -0.020 -0.073
C3 1.789 0.833 0.282 1.260 -1.184 -0.657
C4 1.126 -0.458 -0.278 -0.747 0.585 0.661
O5 1.355 -0.423 -1.658 -0.446 -1.930 -0.945
O6 1.698 -1.604 0.329 0.091 0.909 -0.437
C7 -0.390 -0.426 -0.005 2.832 -1.571 2.461
C8 -1.209 0.272 -0.792 -1.205 1.152 -1.507
C9 -2.557 0.339 -0.506 -1.613 0.437 0.176
C10 -3.112 -0.248 0.643 2.141 0.124 -1.296
N11 -4.428 -0.094 0.947 -0.073 -1.858 3.809
C12 -2.200 -0.945 1.453 -2.377 -0.522 1.711
C13 -0.885 -1.026 1.187 1.346 0.302 -1.592
H14 3.492 0.714 -1.811 -0.207 -0.772 -0.766
H15 4.917 1.087 -0.759 -0.343 -0.114 -0.377
H16 3.608 2.267 -1.012 0.156 -0.534 0.018
H17 1.483 1.691 -0.311 -0.017 0.098 -0.020
H18 1.514 0.947 1.310 -0.159 0.103 0.537
H19 0.974 -1.286 -2.005 0.743 1.638 0.516
H20 2.643 -1.373 0.349 -0.190 -0.243 0.112
H21 -0.847 0.811 -1.659 0.098 -0.218 0.000
H22 -3.223 0.896 -1.172 0.254 -0.142 0.208
H23 -4.820 -0.849 1.557 0.686 1.165 -0.750
H24 -5.018 0.040 0.216 -1.786 0.635 -2.548
H25 -2.593 -1.455 2.355 0.230 0.394 -0.540
H26 -0.226 -1.582 1.824 0.183 -0.072 0.089